## Isomers (calculated, gas phase, 298.15 K, ±1 kJ/mol)

### C9H12O4

{"isomer": "C=C/C=C(/C(=O)COC)C(=O)OC", "delta_h_relative_to_the_lowest_isomer_listed_kj_per_mol": 0}
{"isomer": "C=C/C=C(\\C(=O)COC)C(=O)OC", "delta_h_relative_to_the_lowest_isomer_listed_kj_per_mol": 2}

### C7H13ClFNO2S

{"isomer": "C[C@]1(N)[C@H](CO)[C@@H](O)[C@H](F)[C@@]1(S)Cl", "delta_h_relative_to_the_lowest_isomer_listed_kj_per_mol": 0}
{"isomer": "C[C@]1(N)[C@H](CO)[C@H](O)[C@@H](F)[C@]1(S)Cl", "delta_h_relative_to_the_lowest_isomer_listed_kj_per_mol": 3}
{"isomer": "C[C@]1(N)[C@H](CO)[C@H](O)[C@H](F)[C@@]1(S)Cl", "delta_h_relative_to_the_lowest_isomer_listed_kj_per_mol": 8}
{"isomer": "C[C@]1(N)[C@H](CO)[C@H](O)[C@H](F)[C@]1(S)Cl", "delta_h_relative_to_the_lowest_isomer_listed_kj_per_mol": 17}

### C11H18N2O

{"isomer": "N[C@H]1CCCC[C@@H]1[C@H](O)n1cccc1", "delta_h_relative_to_the_lowest_isomer_listed_kj_per_mol": 0}
{"isomer": "N[C@H]1CCCC[C@@H]1[C@@H](O)n1cccc1", "delta_h_relative_to_the_lowest_isomer_listed_kj_per_mol": 1}
{"isomer": "N[C@H]1CCCC[C@H]1[C@@H](O)n1cccc1", "delta_h_relative_to_the_lowest_isomer_listed_kj_per_mol": 8}
{"isomer": "N[C@H]1CCCC[C@H]1[C@H](O)n1cccc1", "delta_h_relative_to_the_lowest_isomer_listed_kj_per_mol": 9}